# Isomers, calculated (gas phase, 298.15 K, from a machine-learned potential, ±0.2 kcal/mol)

## C6H7N3O2

| isomer | enthalpy above the lowest of these (kcal/mol) |
| --- | --- |
| CC(=O)/C(=N/O)c1cc[nH]n1 | 0.0 |
| CC(=O)/C(=N\O)c1cc[nH]n1 | 4.2 |

## C7H10BrNO2

| isomer | enthalpy above the lowest of these (kcal/mol) |
| --- | --- |
| NC(=O)[C@@H]1CCC(=O)[C@H](Br)C1 | 2.5 |
| NC(=O)[C@@H]1CCC(=O)[C@@H](Br)C1 | 0.0 |

## C6H11NO3S

| isomer | enthalpy above the lowest of these (kcal/mol) |
| --- | --- |
| CO/C(CC(=O)O)=N\CSC | 2.2 |
| CO/C(CC(=O)O)=N/CSC | 0.0 |

## C13H21N5O3S

| isomer | enthalpy above the lowest of these (kcal/mol) |
| --- | --- |
| O=S(=O)(N[C@@]12CCCCO[C@@H]1NCNCC2)c1cnccn1 | 1.5 |
| O=S(=O)(N[C@@]12CCCCO[C@H]1NCNCC2)c1cnccn1 | 0.0 |

## C14H16BrN3S2

| isomer | enthalpy above the lowest of these (kcal/mol) |
| --- | --- |
| C=C/C(=C(\C#N)c1cc[nH]c1)N1CS[C@@H](Br)CC[C@@H]1S | 2.1 |
| C=C/C(=C(/C#N)c1cc[nH]c1)N1CS[C@@H](Br)CC[C@@H]1S | 1.1 |
| C=C/C(=C(\C#N)c1cc[nH]c1)N1CS[C@@H](Br)CC[C@H]1S | 0.0 |
| C=C/C(=C(/C#N)c1cc[nH]c1)N1CS[C@@H](Br)CC[C@H]1S | 0.2 |

## C11H11BrFN

| isomer | enthalpy above the lowest of these (kcal/mol) |
| --- | --- |
| C=C[C@@H](N/C=C/Br)c1ccc(F)cc1 | 2.5 |
| C=C[C@@H](N/C=C\Br)c1ccc(F)cc1 | 0.0 |

## C9H14O

| isomer | enthalpy above the lowest of these (kcal/mol) |
| --- | --- |
| CC/C(=C/[C@@H]1CO1)C1CC1 | 0.0 |
| CC/C(=C\[C@@H]1CO1)C1CC1 | 0.1 |

## C4H5F3O

| isomer | enthalpy above the lowest of these (kcal/mol) |
| --- | --- |
| OC/C=C\C(F)(F)F | 3.0 |
| OC/C=C/C(F)(F)F | 0.0 |